## Computed bond strengths (gas phase, 298.15 K, ±0.019 eV)

### CCSC[N+](=O)[O-]

bond: radicals formed | bond dissociation enthalpy (eV)
C-H: [CH2]CSC[N+](=O)[O-] + [H] | 4.350
C-H: C[CH]SC[N+](=O)[O-] + [H] | 4.103
C-H: CCS[CH][N+](=O)[O-] + [H] | 3.885
C-C: [CH3] + [CH2]SC[N+](=O)[O-] | 3.671
C-S: [CH2]C + O=[N+]([O-])C[S] | 3.288
C-S: CC[S] + [CH2][N+](=O)[O-] | 3.146
C-N: [CH2]SCC + O=[N+][O-] | 2.259

### CCSCc1ccccc1

C-H: CCSCc1cc[c]cc1 + [H] | 4.897
C-H: CCSCc1[c]cccc1 + [H] | 4.883
C-H: CCSCc1c[c]ccc1 + [H] | 4.882
C-H: [CH2]CSCc1ccccc1 + [H] | 4.350
C-C: [CH2]SCC + [c]1ccccc1 | 4.159
C-H: C[CH]SCc1ccccc1 + [H] | 4.054
C-H: CCS[CH]c1ccccc1 + [H] | 3.632
C-C: [CH3] + [CH2]SCc1ccccc1 | 3.600
C-S: [CH2]C + [S]Cc1ccccc1 | 3.248
C-S: CC[S] + [CH2]c1ccccc1 | 2.704

### CN(C)CSCBr

C-H: [CH2]N(C)CSCBr + [H] | 4.123
C-H: CN(C)CS[CH]Br + [H] | 4.015
C-H: CN(C)[CH]SCBr + [H] | 3.926
C-N: [CH3] + C[N]CSCBr | 3.468
C-N: C[N]C + [CH2]SCBr | 3.267
C-S: CN(C)C[S] + [CH2]Br | 3.157
C-S: [CH2]N(C)C + [S]CBr | 3.009
C-Br: [CH2]SCN(C)C + [Br] | 2.737